Computed geometry (isolated molecules, Å, at the energy minimum)

CS(=O)(=O)c1cccc(/C=C/CBr)c1, C10H11BrO2S

25
CS(=O)(=O)c1cccc(/C=C/CBr)c1 C10H11BrO2S
H 0.737 -2.723 2.099
C -1.360 1.816 0.159
H 1.087 -3.680 -0.884
C 1.712 -2.922 -1.348
O 3.078 -0.805 -0.741
C -0.882 2.586 -0.825
H 1.149 -2.325 -2.060
H -2.277 2.122 0.652
H 0.025 2.323 -1.356
H -1.346 -1.755 3.078
H -2.419 4.068 -0.640
Br -2.232 3.643 -3.085
H -2.280 0.328 2.152
H -0.882 4.681 -1.299
C -0.765 0.572 0.658
S 2.358 -1.860 -0.091
C 0.396 0.015 0.112
C 0.297 -1.819 1.703
C -0.856 -1.270 2.246
H 2.575 -3.378 -1.827
C -1.380 -0.092 1.723
C 0.904 -1.165 0.634
H 0.924 0.494 -0.700
C -1.556 3.832 -1.253
O 2.992 -2.685 0.894

Rotational constants (GHz): 0.869, 0.162, 0.144

CS(=O)(=O)c1cccc(/C=C\CBr)c1, C10H11BrO2S

25
CS(=O)(=O)c1cccc(/C=C\CBr)c1 C10H11BrO2S
H -1.921 -3.552 -2.515
H 1.545 3.115 2.147
H -1.409 -2.877 -0.951
H -2.286 -1.329 -3.464
S 2.660 1.389 0.991
H -1.201 -1.070 2.664
C -0.702 -0.656 1.799
C -0.664 -0.250 -0.594
H -1.128 0.513 -2.572
H 3.070 3.637 1.371
H -2.260 -1.242 0.451
C 2.154 3.062 1.248
Br -3.889 -2.965 -1.147
C -2.053 -2.738 -1.811
C -1.292 -0.767 0.545
C 0.520 -0.012 1.947
H 1.604 3.403 0.376
C -1.253 -0.358 -1.939
O 3.347 1.332 -0.266
C 1.128 0.528 0.819
C -1.886 -1.417 -2.463
C 0.552 0.420 -0.440
O 3.292 0.933 2.194
H 1.006 0.068 2.908
H 1.067 0.832 -1.298

Rotational constants (GHz): 1.489, 0.158, 0.149

CS(=O)(=O)c1cccc(/C=C\CC=O)c1, C11H12O3S

27
CS(=O)(=O)c1cccc(/C=C\CC=O)c1 C11H12O3S
H 0.768 0.493 -0.002
H -2.778 -2.938 0.298
C 1.219 -0.225 3.237
O -1.279 0.366 3.628
C -0.369 -0.975 -1.094
C 1.493 2.424 -1.580
H 0.017 2.500 -3.083
C -1.355 -1.962 -0.972
H 1.523 0.360 4.102
C 0.327 1.795 -2.307
C 0.284 -0.738 -2.391
O 0.086 1.836 2.151
H 1.109 0.462 -3.866
H -2.195 -1.557 2.299
H 1.000 -1.249 3.525
H -0.498 1.758 -1.588
C -0.692 -0.462 1.239
H 1.343 3.478 -1.289
C 0.610 0.454 -2.906
O 2.514 1.848 -1.302
H -1.620 -2.550 -1.840
H 1.979 -0.184 2.462
C -1.687 -1.423 1.355
C -0.025 -0.239 0.040
H 0.494 -1.621 -2.983
C -2.009 -2.182 0.233
S -0.260 0.530 2.634

Rotational constants (GHz): 0.743, 0.426, 0.301

CS(=O)(=O)c1cccc(/C=C\CCN)c1, C11H15NO2S

30
CS(=O)(=O)c1cccc(/C=C\CCN)c1 C11H15NO2S
C -2.367 0.678 0.254
H -3.255 0.551 -1.751
C -1.202 0.667 -2.010
C 0.684 -0.116 -0.562
H -1.337 0.689 -3.085
C 1.506 -0.874 2.452
C -2.298 0.610 -1.242
H -3.026 -0.438 1.959
N -2.022 -1.719 0.672
H -3.026 1.507 0.524
H -3.939 -0.771 0.492
C 1.068 1.694 -2.092
H 0.044 -0.884 -0.149
O 3.913 -0.719 1.469
C 0.194 0.751 -1.537
O 2.370 -2.466 0.605
H 0.491 -1.120 2.147
C 2.000 0.005 -0.129
C -2.931 -0.592 0.884
H -2.010 -1.971 -0.309
H 0.706 2.354 -2.869
H 1.848 -1.555 3.229
H 3.033 2.547 -2.085
H -2.351 -2.535 1.171
S 2.595 -1.134 1.084
C 2.857 0.964 -0.649
H 3.871 1.029 -0.282
H 1.591 0.157 2.782
H -1.385 0.885 0.678
C 2.380 1.804 -1.651

Rotational constants (GHz): 0.729, 0.413, 0.292

CS(=O)(=O)c1cccc(/C=C\CCl)c1, C10H11ClO2S

25
CS(=O)(=O)c1cccc(/C=C\CCl)c1 C10H11ClO2S
H 0.488 -1.431 -2.144
H -1.646 -2.300 -1.284
H 3.928 0.410 -1.878
C 3.134 -1.615 -1.617
C -1.154 -1.486 -0.770
C -1.090 0.133 0.987
H -2.672 -1.295 0.756
C -1.739 -0.925 0.358
Cl 2.864 -2.195 -3.301
H 4.124 -1.967 -1.345
O -0.798 1.522 3.161
O -2.691 -0.093 3.018
H -3.337 2.630 2.561
C 2.016 0.570 -1.066
H -2.236 2.844 1.170
S -1.832 0.878 2.406
C 0.062 -1.005 -1.246
H -3.599 1.682 1.069
H 2.132 1.646 -0.994
C 3.053 -0.132 -1.542
H 2.390 -2.104 -0.997
C -2.858 2.141 1.716
C 0.726 0.040 -0.595
C 0.124 0.621 0.524
H 0.609 1.430 1.054

Rotational constants (GHz): 1.533, 0.224, 0.208

CS(=O)(=O)c1cccc(/C=C\CN)c1, C10H13NO2S

27
CS(=O)(=O)c1cccc(/C=C\CN)c1 C10H13NO2S
H -0.927 0.506 -0.195
C 1.234 -2.033 0.417
H -1.178 -1.742 -3.388
H -1.645 2.463 3.659
O 1.051 2.546 2.783
O -0.683 2.702 1.000
C -0.142 -0.074 0.268
N -0.326 0.490 -4.248
H 1.965 0.136 2.928
H 0.141 0.720 -2.160
H -1.556 0.784 -2.608
C -0.354 -1.864 -1.480
H -0.300 1.479 -4.456
H 2.628 -2.102 2.044
H 1.531 -3.000 0.030
C 0.248 -1.307 -0.260
H -0.844 0.901 3.996
H 0.590 0.123 -4.471
H -2.094 1.013 2.714
H -0.465 -2.942 -1.492
C 0.478 0.418 1.410
C -0.746 -1.184 -2.566
C -0.609 0.284 -2.826
S -0.044 1.974 2.057
C 1.484 -0.289 2.059
C -1.290 1.529 3.230
C 1.853 -1.530 1.555

Rotational constants (GHz): 0.911, 0.388, 0.304